## Geometry and vibrations, calculated (gas phase, Å, at the energy minimum)

### N#CC[C@@H]1C[C@@H]1CN, C6H10N2

18
C6H10N2
N 2.5086 0.8674 -1.7336
C 1.8111 1.1358 -0.8513
C 0.8953 1.4341 0.2531
C -0.5395 1.1174 -0.1018
C -1.4709 0.6688 0.9900
C -1.0645 -0.2945 -0.0893
C -0.1865 -1.4741 0.2247
N 0.3936 -2.0056 -1.0038
H 0.9983 2.4879 0.5115
H 1.2186 0.8608 1.1208
H -0.9547 1.7639 -0.8618
H -1.0333 0.5201 1.9684
H -2.4809 1.0474 0.9986
H -1.8065 -0.5063 -0.8467
H 0.5542 -1.1941 0.9852
H -0.8021 -2.2573 0.6697
H 0.9340 -2.8377 -0.8115
H 1.0252 -1.3341 -1.4223

Vibrational wavenumbers, cm⁻¹: 57, 111, 142, 218, 270, 284, 356, 369, 422, 496, 566, 774, 799, 854, 864, 912, 948, 968, 1017, 1032, 1068, 1089, 1141, 1155, 1178, 1213, 1239, 1264, 1310, 1325, 1385, 1427, 1457, 1474, 1511, 1525, 1668, 2294, 2972, 3065, 3068, 3112, 3137, 3170, 3179, 3233, 3504, 3591
Zero-point energy: 408.0 kJ/mol
Entropy at 298.15 K (vibrations below 60 cm^-1 counted as 60): 377.3 J/(mol K)
Rotational constants (GHz): 2.554, 1.814, 1.176

### N#CC[C@@H]1C[C@H]1CN, C6H10N2

18
C6H10N2
N -0.9822 1.8097 2.6922
C -1.2343 1.6060 1.5824
C -1.5034 1.3280 0.1687
C -0.2952 0.7232 -0.5035
C -0.4913 -0.2076 -1.6672
C -0.0198 -0.7407 -0.3415
C 1.4067 -1.1974 -0.1701
N 1.9416 -1.0698 1.1797
H -1.8061 2.2563 -0.3159
H -2.3475 0.6399 0.1109
H 0.5731 1.3689 -0.5405
H -1.5045 -0.4228 -1.9741
H 0.2272 -0.1600 -2.4723
H -0.7523 -1.2914 0.2383
H 2.0422 -0.6193 -0.8450
H 1.5012 -2.2407 -0.4736
H 1.4249 -1.6606 1.8179
H 1.8197 -0.1217 1.5136

Vibrational wavenumbers, cm⁻¹: 55, 84, 121, 196, 234, 296, 360, 363, 392, 465, 560, 776, 814, 854, 885, 904, 936, 983, 995, 1053, 1079, 1106, 1118, 1130, 1160, 1225, 1232, 1275, 1321, 1349, 1388, 1396, 1452, 1477, 1496, 1514, 1668, 2296, 3036, 3058, 3083, 3103, 3137, 3142, 3157, 3230, 3497, 3580
Zero-point energy: 406.9 kJ/mol
Entropy at 298.15 K (vibrations below 60 cm^-1 counted as 60): 384.4 J/(mol K)
Rotational constants (GHz): 2.698, 1.496, 1.021

### N#CC[C@@H]1C[C@@H]1F, C5H6FN

13
C5H6FN
N -2.6638 -0.9899 1.6166
C -1.7529 -1.0476 0.9073
C -0.5843 -1.1033 0.0264
C 0.4306 -0.0483 0.3934
C 0.2128 1.3701 -0.0912
C 1.2843 0.5278 -0.6850
F 1.0816 0.0666 -1.9571
H -0.9157 -0.9670 -1.0018
H -0.1481 -2.0994 0.0945
H 0.8951 -0.1727 1.3610
H -0.6572 1.5321 -0.7107
H 0.4915 2.1927 0.5479
H 2.3261 0.7389 -0.5012

Vibrational wavenumbers, cm⁻¹: 61, 126, 213, 301, 362, 438, 511, 583, 776, 820, 885, 902, 947, 1040, 1049, 1082, 1131, 1150, 1178, 1239, 1266, 1329, 1391, 1430, 1480, 1501, 2299, 3072, 3120, 3153, 3180, 3204, 3250
Zero-point energy: 266.0 kJ/mol
Entropy at 298.15 K (vibrations below 60 cm^-1 counted as 60): 345.4 J/(mol K)
Rotational constants (GHz): 6.864, 1.470, 1.338

### N#CC[C@@H]1C[C@H]1N, C5H8N2

15
C5H8N2
N -0.8955 2.8379 -1.6451
C -0.6727 2.2657 -0.6657
C -0.3881 1.5093 0.5571
C -0.5311 0.0235 0.3377
C 0.3034 -0.9175 1.1610
C 0.5910 -0.7323 -0.3015
N 0.2207 -1.8120 -1.1719
H 0.6282 1.7477 0.8724
H -1.0589 1.8559 1.3431
H -1.5210 -0.3193 0.0735
H -0.1475 -1.8547 1.4470
H 0.9931 -0.4892 1.8735
H 1.4725 -0.1452 -0.5437
H 0.9613 -2.4975 -1.2297
H 0.0446 -1.4723 -2.1077

Vibrational wavenumbers, cm⁻¹: 66, 117, 245, 280, 307, 364, 415, 448, 549, 803, 826, 848, 882, 931, 956, 1001, 1057, 1110, 1114, 1147, 1188, 1237, 1261, 1282, 1324, 1371, 1446, 1477, 1513, 1665, 2297, 3059, 3097, 3104, 3148, 3188, 3245, 3510, 3595
Zero-point energy: 331.8 kJ/mol
Entropy at 298.15 K (vibrations below 60 cm^-1 counted as 60): 352.9 J/(mol K)
Rotational constants (GHz): 5.163, 1.633, 1.322

### N#CC[C@@H]1C[C@@H]1O, C5H7NO

14
C5H7NO
N -0.9181 1.3705 2.6700
C -0.8092 1.3134 1.5201
C -0.6371 1.1713 0.0712
C 0.6046 0.3712 -0.2411
C 0.5802 -0.5825 -1.4113
C 0.5565 -1.1150 -0.0204
O -0.6504 -1.6880 0.3867
H -0.5927 2.1612 -0.3804
H -1.5185 0.6639 -0.3168
H 1.5395 0.8647 -0.0170
H -0.3483 -0.6568 -1.9581
H 1.4775 -0.7059 -1.9965
H 1.4484 -1.5981 0.3565
H -0.7324 -1.5699 1.3371

Vibrational wavenumbers, cm⁻¹: 48, 139, 242, 310, 361, 380, 446, 484, 610, 797, 820, 858, 903, 953, 1027, 1036, 1071, 1135, 1144, 1175, 1241, 1266, 1309, 1324, 1410, 1436, 1470, 1504, 2294, 3075, 3124, 3150, 3155, 3179, 3247, 3812
Zero-point energy: 298.7 kJ/mol
Entropy at 298.15 K (vibrations below 60 cm^-1 counted as 60): 347.2 J/(mol K)
Rotational constants (GHz): 5.050, 1.933, 1.589

### N#CC[C@@H]1C[C@H]1O, C5H7NO

14
C5H7NO
N 1.2700 -0.9130 2.5067
C 1.3452 -0.2134 1.5896
C 1.3940 0.6599 0.4169
C 0.1442 0.5613 -0.4307
C -1.2173 0.3452 0.1854
C -0.5619 -0.7307 -0.6321
O -1.0099 -0.9697 -1.9335
H 2.2727 0.3908 -0.1697
H 1.5337 1.6826 0.7684
H 0.1587 1.1967 -1.3045
H -1.2785 0.1938 1.2536
H -2.0425 0.8709 -0.2694
H -0.1858 -1.5977 -0.1015
H -1.8225 -1.4766 -1.8791

Vibrational wavenumbers, cm⁻¹: 76, 134, 233, 300, 315, 363, 398, 451, 622, 781, 810, 875, 929, 949, 1027, 1053, 1100, 1110, 1124, 1196, 1235, 1260, 1299, 1344, 1374, 1440, 1482, 1518, 2299, 3058, 3102, 3141, 3146, 3185, 3244, 3839
Zero-point energy: 297.9 kJ/mol
Entropy at 298.15 K (vibrations below 60 cm^-1 counted as 60): 348.7 J/(mol K)
Rotational constants (GHz): 5.605, 1.636, 1.541